Geometry of CC(C)[C@H]1C[C@H]1[S@](C)=O, C7H14OS, computed (isolated molecules, Å, at the energy minimum)

23
CC(C)[C@H]1C[C@H]1[S@](C)=O C7H14OS
C 1.4159 -2.7369 -1.5321
C -0.5003 0.8249 1.0535
H -0.0791 -0.4874 -2.1936
H -2.1528 -0.5593 0.8014
H -2.2324 0.4060 2.2822
C 1.2958 0.6653 -0.8403
H -2.6106 1.1478 0.7286
H 2.3602 -2.2014 -1.6092
H -0.8271 2.9564 1.2089
O -0.9541 -2.5990 -0.3993
H 2.0055 0.4167 -0.0614
C -0.2189 2.1840 1.6834
H 0.8892 -2.7490 -2.4846
C -1.9612 0.4251 1.2267
H 0.8287 2.4637 1.5710
H -0.4593 2.1760 2.7461
H 1.6946 1.2481 -1.6562
H -0.7074 1.5565 -0.9969
H 1.5827 -3.7531 -1.1848
H 0.1273 0.0800 1.5512
C -0.1269 0.8536 -0.4096
S 0.3679 -1.9341 -0.3140
C 0.2621 -0.3840 -1.1710

Rotational constants (GHz): 2.439, 0.909, 0.739